Conformers, computed (isolated molecules, atoms numbered as in the SMILES, hydrogens last, ±0.4 kJ/mol)

O/N=C/n1cc(C#C[C@@H]2c3c[nH]nc3C[C@@H]2S)nn1

conformer,shape,energy above the lowest (kJ/mol)
1,H20-O1-N2-C3 -180°; N2-C3-N4-C5 0°; C15-C16-S17-H29 -66°,0.00
2,H20-O1-N2-C3 -180°; N2-C3-N4-C5 1°; C15-C16-S17-H29 -68°,0.19
3,H20-O1-N2-C3 180°; N2-C3-N4-C5 0°; C15-C16-S17-H29 -66°,0.59
4,H20-O1-N2-C3 180°; N2-C3-N4-C5 -1°; C15-C16-S17-H29 -67°,1.11
5,H20-O1-N2-C3 -180°; N2-C3-N4-C5 0°; C15-C16-S17-H29 -54°,5.43

O/N=C/n1cc(C#C[C@@H]2c3c[nH]nc3C[C@H]2S)nn1

conformer,shape,energy above the lowest (kJ/mol)
1,H20-O1-N2-C3 -180°; N2-C3-N4-C5 0°; C15-C16-S17-H29 -174°,0.00
2,H20-O1-N2-C3 180°; N2-C3-N4-C5 0°; C15-C16-S17-H29 -173°,0.11
3,H20-O1-N2-C3 -180°; N2-C3-N4-C5 0°; C15-C16-S17-H29 58°,1.13
4,H20-O1-N2-C3 180°; N2-C3-N4-C5 0°; C15-C16-S17-H29 58°,1.44
5,H20-O1-N2-C3 -180°; N2-C3-N4-C5 0°; C15-C16-S17-H29 55°,4.21

O/N=C\n1cc(C#C[C@@H]2c3c[nH]nc3C[C@@H]2S)nn1

conformer,shape,energy above the lowest (kJ/mol)
1,H20-O1-N2-C3 -180°; N2-C3-N4-C5 0°; C15-C16-S17-H29 -65°,0.00
2,H20-O1-N2-C3 -180°; N2-C3-N4-C5 0°; C15-C16-S17-H29 -66°,0.09
3,H20-O1-N2-C3 -180°; N2-C3-N4-C5 0°; C15-C16-S17-H29 -69°,1.08
4,H20-O1-N2-C3 -180°; N2-C3-N4-C5 0°; C15-C16-S17-H29 -173°,3.78
5,H20-O1-N2-C3 180°; N2-C3-N4-C5 1°; C15-C16-S17-H29 -58°,5.26

O/N=C\n1cc(C#C[C@@H]2c3c[nH]nc3C[C@H]2S)nn1

conformer,shape,energy above the lowest (kJ/mol)
1,H20-O1-N2-C3 -180°; N2-C3-N4-C5 0°; C15-C16-S17-H29 -174°,0.00
2,H20-O1-N2-C3 -180°; N2-C3-N4-C5 0°; C15-C16-S17-H29 -173°,0.60
3,H20-O1-N2-C3 -180°; N2-C3-N4-C5 1°; C15-C16-S17-H29 57°,2.52
4,H20-O1-N2-C3 -180°; N2-C3-N4-C5 0°; C15-C16-S17-H29 56°,3.87
5,H20-O1-N2-C3 180°; N2-C3-N4-C5 1°; C15-C16-S17-H29 -68°,4.14